Calculated vibrations (gas phase, harmonic)

C[C@@H](C(N)=O)[C@]12CCN[C@H]1CC[C@@H]([C@@H](C)S(N)(=O)=O)C2, C13H25N3O3S:

Frequencies (harmonic, cm-1): 27, 54, 78, 90, 98, 122, 140, 160, 174, 176, 214, 222, 240, 251, 262, 280, 291, 294, 296, 314, 321, 342, 366, 392, 408, 422, 437, 465, 478, 531, 549, 562, 593, 618, 625, 638, 671, 692, 724, 747, 776, 803, 819, 836, 844, 882, 912, 927, 938, 943, 961, 981, 1011, 1022, 1041, 1056, 1058, 1069, 1081, 1094, 1105, 1120, 1132, 1143, 1164, 1168, 1172, 1185, 1185, 1212, 1237, 1249, 1263, 1283, 1299, 1303, 1318, 1321, 1339, 1350, 1353, 1360, 1377, 1388, 1389, 1398, 1399, 1415, 1416, 1423, 1425, 1474, 1488, 1497, 1499, 1502, 1510, 1511, 1512, 1520, 1536, 1598, 1631, 1744, 2996, 3018, 3022, 3028, 3032, 3043, 3050, 3054, 3057, 3059, 3063, 3072, 3076, 3091, 3108, 3112, 3128, 3133, 3142, 3157, 3446, 3554, 3599, 3626, 3740
Zero-point energy: 1033.2 kJ/mol
Entropy at 298.15 K (vibrations below 60 cm^-1 counted as 60): 598.9 J/(mol K)
Rotational constants (GHz): 0.466, 0.268, 0.220

CO/C=C/C=N/N, C4H8N2O:

Frequencies (harmonic, cm-1): 109, 130, 145, 254, 281, 288, 360, 411, 431, 499, 682, 779, 838, 930, 974, 980, 1105, 1184, 1185, 1213, 1252, 1271, 1289, 1361, 1431, 1478, 1504, 1516, 1649, 1667, 1703, 3027, 3035, 3097, 3165, 3193, 3217, 3458, 3620
Zero-point energy: 327.2 kJ/mol
Entropy at 298.15 K (vibrations below 60 cm^-1 counted as 60): 360.7 J/(mol K)
Rotational constants (GHz): 12.710, 0.958, 0.897

CO/C=C/C=N\N, C4H8N2O:

Frequencies (harmonic, cm-1): 81, 130, 150, 262, 281, 330, 340, 368, 566, 603, 705, 793, 838, 898, 976, 981, 1064, 1163, 1184, 1208, 1254, 1300, 1321, 1358, 1402, 1476, 1504, 1515, 1644, 1681, 1690, 3028, 3099, 3158, 3169, 3192, 3216, 3472, 3615
Zero-point energy: 329.1 kJ/mol
Entropy at 298.15 K (vibrations below 60 cm^-1 counted as 60): 361.1 J/(mol K)
Rotational constants (GHz): 7.214, 1.205, 1.043